**Calculated reaction energies (isolated molecules, 298.15 K, machine-learned potential, ±0.6 kcal/mol)**

reaction	type	heat of reaction (kcal/mol)	ΔG (kcal/mol)
C#CC1CCC(C(C)=O)C1 + C → C#CC1CCC(C)C1 + CC=O	exchange of groups with methane	9.9	7.7
C#CC1CCC(C(C)=O)C1 + [H][H] → C#CC1CCC(C(C)O)C1	hydrogenation of the C=O bond	-14.0	-4.3
C#CC1CCC(C(C)=O)C1 + ClCl → C#CC1CCC(C(=O)CCl)C1 + Cl	chlorination of a saturated carbon	-24.5	-23.9
C#CC1CCC(C(C)=O)C1 + CN → C#CC1CCC(C(C)=NC)C1 + O	imine formation with methylamine	0.2	1.8
C#CC1CCC(C(C)=O)C1 + C#N → C#CC1CCC(C(C)(O)C#N)C1	addition of hydrogen cyanide to the carbonyl group	-12.0	0.4
C#CC1CCC(C(C)=O)C1 + ClCl → C#CC1CCC(Cl)(C(C)=O)C1 + Cl	chlorination of a saturated carbon	-29.8	-29.0
C#CC1CCC(C(C)=O)C1 + [H][H] → C=CC1CCC(C(C)=O)C1	hydrogenation of the C#C bond to C=C	-40.3	-31.5
C#CC1CCC(C(C)=O)C1 + CO → C#CC1CCC(C(C)(O)OC)C1	addition of methanol to the carbonyl group	-8.5	5.3
C#CC1CCC(C(F)(F)F)C1 + ClCl → C#CC1CC(Cl)C(C(F)(F)F)C1 + Cl	chlorination of a saturated carbon	-29.1	-28.5
C#CC1CCC(C(F)(F)F)C1 + ClCl → C#CC1(Cl)CCC(C(F)(F)F)C1 + Cl	chlorination of a saturated carbon	-29.2	-28.5
C#CC1CCC(C(F)(F)F)C1 + C → C#C + CC1CCC(C(F)(F)F)C1	exchange of groups with methane	6.5	6.4
C#CC1CCC(C(F)(F)F)C1 + [H][H] → C=CC1CCC(C(F)(F)F)C1	hydrogenation of the C#C bond to C=C	-40.5	-31.8
C#CC1CCC(C(F)(F)F)C1 + C → C#CC1CCC(C)C1 + FC(F)F	exchange of groups with methane	10.7	8.6
C#CC1CCC(C(N)=O)C1 + ClCl → C#CC1CC(C(N)=O)CC1Cl + Cl	chlorination of a saturated carbon	-30.5	-29.0
C#CC1CCC(C(N)=O)C1 + O → C#CC1CCC(C(=O)O)C1 + N	hydrolysis of the C(=O)-N bond	0.9	1.5
C#CC1CCC(C(N)=O)C1 + [H][H] → C=CC1CCC(C(N)=O)C1	hydrogenation of the C#C bond to C=C	-40.2	-31.5
C#CC1CCC(C(N)=O)C1 + ClCl → C#CC1CCC(Cl)(C(N)=O)C1 + Cl	chlorination of a saturated carbon	-31.5	-30.2
C#CC1CCC(C(N)=O)C1 + C → C#CC1CCC(C)C1 + NC=O	exchange of groups with methane	9.0	7.1
C#CC1CCC(C(N)=O)C1 + C → C#C + CC1CCC(C(N)=O)C1	exchange of groups with methane	7.0	7.0
C#CC1CCC(C=C)C1 + Cl → C#CC1CCC(C(C)Cl)C1	addition of hydrogen chloride to the C=C bond	-18.5	-7.2
C#CC1CCC(C=C)C1 + O → C#CC1CCC(CCO)C1	addition of water to the C=C bond	-8.1	3.1
C#CC1CCC(C=C)C1 + Br → C#CC1CCC(CCBr)C1	addition of hydrogen bromide to the C=C bond	-17.0	-5.9
C#CC1CCC(C=C)C1 + Cl → C#CC1CCC(CCCl)C1	addition of hydrogen chloride to the C=C bond	-14.8	-3.8
C#CC1CCC(C=C)C1 + [H][H] → C=CC1CCC(C=C)C1	hydrogenation of the C#C bond to C=C	-40.6	-32.0
C#CC1CCC(C=C)C1 + [H][H] → C#CC1CCC(CC)C1	hydrogenation of the C=C bond	-29.8	-21.2
C#CC1CCC(C=C)C1 + O → C#CC1CCC(C(C)O)C1	addition of water to the C=C bond	-13.1	-0.9
C#CC1CCC(C=C)C1 + C → C#C + C=CC1CCC(C)C1	exchange of groups with methane	6.7	6.6
C#CC1CCC(CO)C1 → C#CC1CCC(=C)C1 + O	loss of water	6.6	-5.3
C#CC1CCC(CO)C1 + C → C#CC1CCC(C)C1 + CO	exchange of groups with methane	6.3	3.5
C#CC1CCC(CO)C1 → C#CC1CCC(C=O)C1 + [H][H]	loss of hydrogen from the alcohol	16.9	7.5
C#CC1CCC(CO)C1 + ClCl → C#CC1(Cl)CCC(CO)C1 + Cl	chlorination of a saturated carbon	-30.0	-29.8
C#CC1CCC(CO)C1 + [H][H] → C=CC1CCC(CO)C1	hydrogenation of the C#C bond to C=C	-40.0	-31.8
C#CC1CCC(CO)C1 + ClCl → C#CC1CCC(CO)C1Cl + Cl	chlorination of a saturated carbon	-30.9	-31.1
C#CC1CCC(CO)C1 + C → C#C + CC1CCC(CO)C1	exchange of groups with methane	7.3	6.6
C#CC1CCC(OC(C)=O)C1 + [H][H] → C=CC1CCC(OC(C)=O)C1	hydrogenation of the C#C bond to C=C	-40.4	-31.5
C#CC1CCC(OC(C)=O)C1 + C → C#CC1CCC(OC=O)C1 + CC	exchange of groups with methane	10.3	10.3
C#CC1CCC(OC(C)=O)C1 + ClCl → C#CC1CCC(Cl)(OC(C)=O)C1 + Cl	chlorination of a saturated carbon	-29.2	-28.1
C#CC1CCC(OC(C)=O)C1 + ClCl → C#CC1CCC(OC(C)=O)C1Cl + Cl	chlorination of a saturated carbon	-29.0	-28.0
C#CC1CCC(OC(C)=O)C1 + O → C#CC1CCC(O)C1 + CC(=O)O	hydrolysis of the C(=O)-O bond	4.2	3.3
C#CC1CCC(OC)C1 + ClCl → C#CC1CCC(OCCl)C1 + Cl	chlorination of a saturated carbon	-32.0	-30.9
C#CC1CCC(OC)C1 + ClCl → C#CC1CC(Cl)C(OC)C1 + Cl	chlorination of a saturated carbon	-30.8	-29.8
C#CC1CCC(OC)C1 + C → C#C + COC1CCC(C)C1	exchange of groups with methane	7.1	7.3
C#CC1CCC(OC)C1 + [H][H] → C=CC1CCC(OC)C1	hydrogenation of the C#C bond to C=C	-40.2	-31.2
C1CC1C1CCC(C2CC2)C1 + [H][H] → CCCC1CCC(C2CC2)C1	opening of the three-membered ring with hydrogen	-35.8	-28.3
C1CC1C1CCC(C2CC2)C1 + ClCl → ClC1CC(C2CC2)CC1C1CC1 + Cl	chlorination of a saturated carbon	-32.5	-31.7
C1CC1C1CCC(C2CC2)C1 + ClCl → ClC1CC1C1CCC(C2CC2)C1 + Cl	chlorination of a saturated carbon	-28.8	-28.7
C1CC1C1CCC(C2CC2)C1 + [H][H] → CC(C)C1CCC(C2CC2)C1	opening of the three-membered ring with hydrogen	-37.8	-29.9
C=CC1CCC(C=C)C1 + BrBr → C=CC1CCC(C(Br)CBr)C1	addition of bromine to the C=C bond	-29.9	-17.5
C=CC1CCC(C=C)C1 + O → C=CC1CCC(C(C)O)C1	addition of water to the C=C bond	-12.2	-0.8
C=CC1CCC(C=C)C1 + Br → C=CC1CCC(CCBr)C1	addition of hydrogen bromide to the C=C bond	-16.8	-5.5
C=CC1CCC(C=C)C1 + Cl → C=CC1CCC(C(C)Cl)C1	addition of hydrogen chloride to the C=C bond	-18.3	-6.7
C=CC1CCC(C=C)C1 + Cl → C=CC1CCC(CCCl)C1	addition of hydrogen chloride to the C=C bond	-14.8	-3.9
C=CC1CCC(C=C)C1 + C=CC=C → C=CC1CCC(C2CC=CCC2)C1	Diels-Alder reaction with 1,3-butadiene	-39.5	-24.4
C=CC1CCC(C=C)C1 + C → C=C + C=CC1CCC(C)C1	exchange of groups with methane	5.3	4.6
C=CC1CCC(C=C)C1 + Br → C=CC1CCC(C(C)Br)C1	addition of hydrogen bromide to the C=C bond	-20.2	-8.5
C=CC1CCC(N(C)C)C1 + C=CC=C → CN(C)C1CCC(C2CC=CCC2)C1	Diels-Alder reaction with 1,3-butadiene	-39.4	-23.9
C=CC1CCC(N(C)C)C1 + Br → CN(C)C1CCC(CCBr)C1	addition of hydrogen bromide to the C=C bond	-17.1	-6.0
C=CC1CCC(N(C)C)C1 + BrBr → CN(C)C1CCC(C(Br)CBr)C1	addition of bromine to the C=C bond	-30.5	-18.1
C=CC1CCC(N(C)C)C1 + Cl → CN(C)C1CCC(CCCl)C1	addition of hydrogen chloride to the C=C bond	-14.8	-3.9
C=CC1CCC(N(C)C)C1 + O → CN(C)C1CCC(CCO)C1	addition of water to the C=C bond	-8.0	3.2
C=CC1CCC(N(C)C)C1 + C → C=C + CC1CCC(N(C)C)C1	exchange of groups with methane	5.3	4.6
C=CC1CCC(N(C)C)C1 + ClCl → C=CC1CCC(N(C)C)C1Cl + Cl	chlorination of a saturated carbon	-30.0	-28.7
C=CC1CCC(N(C)C)C1 + [H][H] → CCC1CCC(N(C)C)C1	hydrogenation of the C=C bond	-29.8	-21.0
C=CC1CCC(O)C1 + Cl → CC(Cl)C1CCC(O)C1	addition of hydrogen chloride to the C=C bond	-18.6	-7.4
C=CC1CCC(O)C1 + Br → OC1CCC(CCBr)C1	addition of hydrogen bromide to the C=C bond	-17.3	-6.2
C=CC1CCC(O)C1 + ClCl → C=CC1(Cl)CCC(O)C1 + Cl	chlorination of a saturated carbon	-32.3	-31.0
C=CC1CCC(O)C1 + Cl → OC1CCC(CCCl)C1	addition of hydrogen chloride to the C=C bond	-14.9	-4.0
C=CC1CCC(O)C1 → C=CC1CC=CC1 + O	loss of water	8.9	-2.4
C=CC1CCC(O)C1 + C → C=C + CC1CCC(O)C1	exchange of groups with methane	5.2	4.1
C=CC1CCC(O)C1 + Br → CC(Br)C1CCC(O)C1	addition of hydrogen bromide to the C=C bond	-20.1	-9.0
C=CC1CCC(O)C1 → C=CC1CCC(=O)C1 + [H][H]	loss of hydrogen from the alcohol	11.6	2.8
C=CC1CCC(OC(C)=O)C1 + BrBr → CC(=O)OC1CCC(C(Br)CBr)C1	addition of bromine to the C=C bond	-29.5	-17.2
C=CC1CCC(OC(C)=O)C1 + C=CC=C → CC(=O)OC1CCC(C2CC=CCC2)C1	Diels-Alder reaction with 1,3-butadiene	-39.4	-24.3
C=CC1CCC(OC(C)=O)C1 + C → C=CC1CCC(OC=O)C1 + CC	exchange of groups with methane	9.9	9.6
C=CC1CCC(OC(C)=O)C1 + O → C=CC1CCC(O)C1 + CC(=O)O	hydrolysis of the C(=O)-O bond	4.5	3.2
C=CC1CCC(OC(C)=O)C1 + O → CC(=O)OC1CCC(C(C)O)C1	addition of water to the C=C bond	-12.2	-0.4
C=CC1CCC(OC(C)=O)C1 + Br → CC(=O)OC1CCC(C(C)Br)C1	addition of hydrogen bromide to the C=C bond	-20.0	-8.5
C=CC1CCC(OC(C)=O)C1 + ClCl → C=CC1CC(OC(C)=O)CC1Cl + Cl	chlorination of a saturated carbon	-30.6	-29.7
C=CC1CCC(OC(C)=O)C1 + O → CC(=O)OC1CCC(CCO)C1	addition of water to the C=C bond	-8.1	3.4